# Conformers of CO[C@]1(C=O)C[C@]23C[C@H](CN)[C@@H](O)S[C@@H]2CO[C@@]31C, calculated (isolated molecules, atoms numbered as in the SMILES, hydrogens last, machine-learned potential, ±0.1 kcal/mol)

conformer: shape | energy above the lowest (kcal/mol)
1: C1-O2-C3-C4 69°; O2-C3-C4-O5 -151°; C8-C9-C10-N11 164°; C9-C10-N11-H31 171°; C9-C12-O13-H34 179°; C6 on C7 axial; C18 on C7 equatorial; C10 on C9 axial; O13 on C12 axial; C16 on C15 equatorial | 0.00
2: C1-O2-C3-C4 69°; O2-C3-C4-O5 -147°; C8-C9-C10-N11 54°; C9-C10-N11-H31 168°; C9-C12-O13-H34 175°; C6 on C7 axial; C18 on C7 equatorial; C10 on C9 axial; O13 on C12 axial; C16 on C15 equatorial | 0.39
3: C1-O2-C3-C4 69°; O2-C3-C4-O5 -150°; C8-C9-C10-N11 167°; C9-C10-N11-H31 90°; C9-C12-O13-H34 178°; C6 on C7 axial; C18 on C7 equatorial; C10 on C9 axial; O13 on C12 axial; C16 on C15 equatorial | 1.65
4: C1-O2-C3-C4 -72°; O2-C3-C4-O5 -179°; C8-C9-C10-N11 164°; C9-C10-N11-H31 169°; C9-C12-O13-H34 -1°; hydrogen bond O13-H···N11 1.87 Å | 2.47
5: C1-O2-C3-C4 69°; O2-C3-C4-O5 -151°; C8-C9-C10-N11 162°; C9-C10-N11-H31 166°; C9-C12-O13-H34 -64°; C6 on C7 axial; C18 on C7 equatorial; C10 on C9 axial; O13 on C12 axial; C16 on C15 equatorial | 3.27